## Proton affinities, calculated (gas phase, 298.15 K, from a machine-learned potential, ±0.02 eV)

### O=[N+]([O-])c1nc(O)co1

ion formed                   atom  proton affinity (eV)
O=[N+]([O-])c1[nH+]c(O)co1   N     8.300
O=[N+]([O-])c1nc([OH2+])co1  O     6.693

### OCc1coc(Cl)n1

ion formed         atom  proton affinity (eV)
OCc1coc(Cl)[nH+]1  N     9.153

### OCc1coc(F)n1

ion formed         atom  proton affinity (eV)
OCc1coc(F)[nH+]1   N     8.939
[OH2+]Cc1coc(F)n1  O     8.180

### OCc1coc(O)n1

ion formed         atom  proton affinity (eV)
OCc1coc(O)[nH+]1   N     9.366
OCc1coc([OH2+])n1  O     6.854

### OCc1coc(S)n1

ion formed         atom  proton affinity (eV)
OCc1coc(S)[nH+]1   N     9.405
OCc1coc([SH2+])n1  S     7.558

### OCc1nc(Br)co1

ion formed         atom  proton affinity (eV)
OCc1[nH+]c(Br)co1  N     9.222